Calculated conformers (isolated molecules, atoms numbered as in the SMILES, hydrogens last, machine-learned potential, ±0.1 kcal/mol)

**CO[C@@](O)(CCF)C1CC1**

| conformer | shape | relative energy (kcal/mol) |
| --- | --- | --- |
| 1 | C1-O2-C3-O4 61°; O2-C3-O4-H14 76°; O2-C3-C5-C6 -53°; C3-C5-C6-F7 -63°; O2-C3-C8-C9 97° | 0.00 |
| 2 | C1-O2-C3-O4 -59°; O2-C3-O4-H14 -71°; O2-C3-C5-C6 55°; C3-C5-C6-F7 -178°; O2-C3-C8-C9 42° | 2.13 |
| 3 | C1-O2-C3-O4 61°; O2-C3-O4-H14 88°; O2-C3-C5-C6 -164°; C3-C5-C6-F7 74°; O2-C3-C8-C9 162° | 2.69 |
| 4 | C1-O2-C3-O4 65°; O2-C3-O4-H14 60°; O2-C3-C5-C6 -50°; C3-C5-C6-F7 -173°; O2-C3-C8-C9 95° | 3.30 |
| 5 | C1-O2-C3-O4 -62°; O2-C3-O4-H14 -54°; O2-C3-C5-C6 57°; C3-C5-C6-F7 -177°; O2-C3-C8-C9 96° | 3.79 |

**CSc1cc(/C(CN)=N\O)nnc1OC(F)(F)F**

| conformer | shape | relative energy (kcal/mol) |
| --- | --- | --- |
| 1 | C1-S2-C3-C4 132°; C4-C5-C6-C7 153°; C5-C6-C7-N8 -58°; C6-C7-N8-H25 66°; C6-N9-O10-H27 -177° | 0.00 |
| 2 | C1-S2-C3-C4 136°; C4-C5-C6-C7 -151°; C5-C6-C7-N8 54°; C6-C7-N8-H25 -83°; C6-N9-O10-H27 178° | 0.27 |
| 3 | C1-S2-C3-C4 132°; C4-C5-C6-C7 151°; C5-C6-C7-N8 -53°; C6-C7-N8-H25 -161°; C6-N9-O10-H27 -177° | 0.43 |
| 4 | C1-S2-C3-C4 -136°; C4-C5-C6-C7 137°; C5-C6-C7-N8 178°; C6-C7-N8-H25 52°; C6-N9-O10-H27 -176° | 0.69 |
| 5 | C1-S2-C3-C4 -132°; C4-C5-C6-C7 -141°; C5-C6-C7-N8 -179°; C6-C7-N8-H25 62°; C6-N9-O10-H27 177° | 0.79 |

**C=C[C@@H](O)/C=C/C(C)=O**

| conformer | shape | relative energy (kcal/mol) |
| --- | --- | --- |
| 1 | C1-C2-C3-O4 121°; C2-C3-O4-H14 -52°; C2-C3-C5-C6 -116°; C5-C6-C7-C8 -178° | 0.00 |
| 2 | C1-C2-C3-O4 121°; C2-C3-O4-H14 -52°; C2-C3-C5-C6 -117°; C5-C6-C7-C8 0° | 0.10 |
| 3 | C1-C2-C3-O4 -142°; C2-C3-O4-H14 -176°; C2-C3-C5-C6 119°; C5-C6-C7-C8 0° | 0.95 |
| 4 | C1-C2-C3-O4 -9°; C2-C3-O4-H14 -58°; C2-C3-C5-C6 -123°; C5-C6-C7-C8 2° | 0.96 |
| 5 | C1-C2-C3-O4 1°; C2-C3-O4-H14 67°; C2-C3-C5-C6 -10°; C5-C6-C7-C8 0° | 1.09 |

**C=C[C@@H](O)/C=C\C(C)=O**

| conformer | shape | relative energy (kcal/mol) |
| --- | --- | --- |
| 1 | C1-C2-C3-O4 1°; C2-C3-O4-H14 -166°; C2-C3-C5-C6 166°; C5-C6-C7-C8 -161°; hydrogen bond O4-H···O9 1.97 Å | 0.00 |
| 2 | C1-C2-C3-O4 129°; C2-C3-O4-H14 -169°; C2-C3-C5-C6 168°; C5-C6-C7-C8 -161°; hydrogen bond O4-H···O9 1.98 Å | 0.40 |
| 3 | C1-C2-C3-O4 -11°; C2-C3-O4-H14 -60°; C2-C3-C5-C6 85°; C5-C6-C7-C8 167° | 0.51 |
| 4 | C1-C2-C3-O4 121°; C2-C3-O4-H14 64°; C2-C3-C5-C6 -83°; C5-C6-C7-C8 -179°; hydrogen bond O4-H···O9 1.81 Å | 0.77 |
| 5 | C1-C2-C3-O4 -1°; C2-C3-O4-H14 69°; C2-C3-C5-C6 -86°; C5-C6-C7-C8 174°; hydrogen bond O4-H···O9 1.76 Å | 0.85 |